**Computed tautomeric equilibria (gas phase, 298.15 K, from a machine-learned potential, ±1.9 kJ/mol)**

tautomer A: tautomer B | ΔH (A to B) (kJ/mol) | ΔG (A to B) (kJ/mol) | B at equilibrium (%)
CC1CCN(C(N)=O)C1: CC1CCN(C(=N)O)C1 | 62.0 | 61.8 | <1
CCC1CCN(C(C)=O)C1: C=C(O)N1CCC(CC)C1 | 102.6 | 103.9 | <1
CCC1CCN(NC(C)=O)C1: CCC1CCN(N=C(C)O)C1 | 16.8 | 18.3 | <1
CCC1CCN(NC(C)=O)C1: C=C(O)NN1CCC(CC)C1 | 89.9 | 92.2 | <1
CCC1CCN(OC(C)=O)C1: C=C(O)ON1CCC(CC)C1 | 92.9 | 95.8 | <1
CCN1CCC(C(=O)O)C1: CCN1CCC(=C(O)O)C1 | 108.4 | 102.7 | <1
CCN1CCC(C(=O)OC)C1: CCN1CCC(=C(O)OC)C1 | 113.4 | 111.6 | <1
CCN1CCC(C(C)=O)C1: CCN1CCC(=C(C)O)C1 | 38.5 | 39.6 | <1
CCN1CCC(C(C)=O)C1: C=C(O)C1CCN(CC)C1 | 33.1 | 38.8 | <1
CCN1CCC(C=O)C1: CCN1CCC(=CO)C1 | 31.9 | 33.1 | <1